Bond dissociation enthalpies (calculated, gas phase, 298.15 K, some bonds left out, machine-learned potential, ±0.02 eV)

**O=CC1CCCC(O)C1**

| bond | radicals formed | bond dissociation enthalpy (eV) |
| --- | --- | --- |
| C-C | [CH]=O + OC1C[CH]CCC1 | 3.588 |
| C-O | O=CC1C[CH]CCC1 + [OH] | 4.161 |
| C-H | O=[C]C1CCCC(O)C1 + [H] | 3.876 |
| C-H | O=C[C]1CCCC(O)C1 + [H] | 3.752 |
| C-H | O=CC1[CH]CCC(O)C1 + [H] | 4.266 |
| C-H | O=CC1C[CH]CC(O)C1 + [H] | 4.306 |
| C-H | O=CC1CC[CH]C(O)C1 + [H] | 4.328 |
| C-H | O=CC1CCC[C](O)C1 + [H] | 4.086 |
| O-H | [O]C1CCCC(C=O)C1 + [H] | 4.602 |
| C-H | O=CC1[CH]C(O)CCC1 + [H] | 4.354 |

**O=CC1CCCC(O[N+](=O)[O-])C1**

| bond | radicals formed | bond dissociation enthalpy (eV) |
| --- | --- | --- |
| C-C | [CH]=O + O=[N+]([O-])OC1C[CH]CCC1 | 3.558 |
| C-O | O=CC1C[CH]CCC1 + [O][N+](=O)[O-] | 3.656 |
| C-H | O=[C]C1CCCC(O[N+](=O)[O-])C1 + [H] | 3.887 |
| C-H | O=C[C]1CCCC(O[N+](=O)[O-])C1 + [H] | 3.787 |
| C-H | O=CC1[CH]CCC(O[N+](=O)[O-])C1 + [H] | 4.304 |
| C-H | O=CC1C[CH]CC(O[N+](=O)[O-])C1 + [H] | 4.304 |
| C-H | O=CC1CC[CH]C(O[N+](=O)[O-])C1 + [H] | 4.374 |
| C-H | O=CC1[CH]C(O[N+](=O)[O-])CCC1 + [H] | 4.375 |
| N-O | [O]C1CCCC(C=O)C1 + O=[N+][O-] | 1.820 |

**O=CC1CCCC(S)C1**

| bond | radicals formed | bond dissociation enthalpy (eV) |
| --- | --- | --- |
| C-C | [CH]=O + SC1C[CH]CCC1 | 3.572 |
| C-S | O=CC1C[CH]CCC1 + [SH] | 3.237 |
| C-H | O=[C]C1CCCC(S)C1 + [H] | 3.872 |
| C-H | O=C[C]1CCCC(S)C1 + [H] | 3.773 |
| C-H | O=CC1[CH]CCC(S)C1 + [H] | 4.309 |
| C-H | O=CC1C[CH]CC(S)C1 + [H] | 4.293 |
| C-H | O=CC1CC[CH]C(S)C1 + [H] | 4.327 |
| C-H | O=CC1CCC[C](S)C1 + [H] | 4.034 |
| S-H | O=CC1CCCC([S])C1 + [H] | 3.801 |
| C-H | O=CC1[CH]C(S)CCC1 + [H] | 4.279 |